Computed geometry (gas phase, Å, at the energy minimum)

COc1cccc2[nH]ccc12, C9H9NO:

Rotational constants (GHz): 1.992, 1.012, 0.674

20
COc1cccc2[nH]ccc12
C -3.0580 -0.8401 0.1319
O -1.7290 -0.9586 0.5988
C -0.7994 -0.1786 -0.0118
C -1.0549 0.7128 -1.0393
C -0.0079 1.4759 -1.5982
C 1.2943 1.3712 -1.1573
C 1.5336 0.4641 -0.1185
N 2.7023 0.1434 0.5263
C 2.4465 -0.8046 1.4931
C 1.1156 -1.1119 1.4878
C 0.5168 -0.3115 0.4644
H -3.4323 0.1761 0.2654
H -3.6490 -1.5262 0.7293
H -3.1304 -1.1164 -0.9213
H -2.0536 0.8401 -1.4262
H -0.2436 2.1631 -2.3985
H 2.0869 1.9617 -1.5936
H 3.6001 0.5396 0.3272
H 3.2420 -1.1834 2.1099
H 0.6203 -1.8167 2.1306

C=C[C@@H](C=O)C[C@H](O)C=C, C8H12O2:

Rotational constants (GHz): 2.129, 0.729, 0.648

22
C=C[C@@H](C=O)C[C@H](O)C=C
C -1.1798 2.8411 1.8389
C -0.9593 1.5313 1.7414
C 0.0900 0.9100 0.8600
C 1.1733 0.3765 1.7741
O 1.4018 -0.7942 1.9611
C -0.5013 -0.1656 -0.0441
C 0.4935 -0.7317 -1.0453
O 1.0450 0.3860 -1.7497
C -0.1745 -1.6731 -1.9967
C 0.1449 -2.9616 -2.1056
H -1.9437 3.2339 2.4940
H -0.6059 3.5507 1.2579
H -1.5507 0.8401 2.3336
H 0.5456 1.6981 0.2563
H 1.7457 1.1542 2.3112
H -1.3411 0.2665 -0.5921
H -0.8833 -0.9879 0.5620
H 1.2843 -1.2623 -0.5095
H 1.6130 0.0411 -2.4417
H -0.9546 -1.2428 -2.6167
H 0.9217 -3.3960 -1.4901
H -0.3646 -3.6143 -2.7991